Geometry (calculated, isolated molecules, Å, at the energy minimum):

20
C6H11ClO2
H -0.477 -2.263 3.055
H 1.899 1.673 0.390
H 0.103 1.677 -2.078
C -0.363 -0.720 1.599
H 0.648 2.884 0.076
C 0.844 1.911 0.525
Cl -0.591 -3.345 0.968
H 1.292 0.427 -1.758
H -0.516 -1.314 -1.826
C -0.003 -2.100 2.095
C -0.666 -0.331 -2.269
C 0.244 0.699 -1.616
H 1.075 -2.209 2.166
H -1.072 1.064 0.048
C -0.017 0.857 -0.133
O 0.276 -0.434 0.465
O -1.120 0.016 2.179
H -1.713 -0.059 -2.138
H 0.625 1.973 1.589
H -0.470 -0.405 -3.337

Structure: CC[C@H](C)OC(=O)CCl

32
C12H15NO4
H -0.118 -0.407 -3.903
O 0.846 -3.985 3.305
C -0.368 2.002 -0.213
H -0.354 2.091 -4.284
N -0.125 -3.247 3.385
H 1.369 2.281 0.992
H -1.998 -1.370 3.372
H 0.138 -1.302 -0.981
H 2.215 0.053 1.208
H -0.165 2.754 1.751
C -1.088 -1.039 2.898
C 0.325 2.008 1.132
H 1.329 -0.228 -2.928
C 0.107 2.225 -3.307
O 0.336 1.285 -1.096
H -1.348 1.048 -2.254
H 0.159 -2.372 -2.381
C -0.217 -1.423 -2.003
H -0.238 3.169 -2.891
H -1.306 -1.481 -1.976
C -0.268 1.076 -2.399
H 1.188 2.266 -3.436
H 2.007 -2.233 2.180
O -1.189 -3.549 3.904
C -0.004 -1.899 2.816
C 0.227 0.639 1.755
C 1.295 -0.254 1.685
C 1.190 -1.530 2.219
H -1.796 0.922 2.414
O -1.424 2.534 -0.442
C 0.238 -0.267 -2.881
C -0.963 0.235 2.363

Structure: CC[C@H](C)OC(=O)Cc1ccc([N+](=O)[O-])cc1

28
C9H16O3
C 1.141 -1.049 -0.291
H 2.170 -2.759 -1.050
H 3.037 -1.234 -1.280
H 0.135 4.601 0.330
H 1.645 -1.612 -2.300
C 2.057 -1.705 -1.295
H -1.941 3.468 -0.490
H -1.612 -4.652 0.827
H -0.656 -1.704 -1.288
C -0.321 -3.015 0.363
C -1.594 3.339 0.537
C -0.095 3.580 0.636
C 0.705 2.624 -0.235
H -0.926 -0.993 0.294
C -1.685 -3.653 0.409
H -2.147 4.036 1.165
O 1.051 0.341 -0.684
H -2.116 -3.696 -0.591
C -0.255 -1.644 -0.272
H -2.351 -3.045 1.021
C 0.671 1.206 0.272
H 1.563 -1.094 0.711
H 1.758 2.913 -0.267
H 0.353 2.631 -1.267
O 0.657 -3.561 0.824
O 0.370 0.875 1.393
H 0.230 3.472 1.670
H -1.846 2.330 0.859

Structure: CCCC(=O)O[C@H](C)CC(C)=O

23
C7H13ClO2
C 1.632 0.815 0.414
O 0.467 -1.285 0.652
H -0.625 -1.855 -1.366
C -1.250 -0.551 -2.973
H 0.727 2.050 2.745
C 0.617 -0.242 0.069
H -2.076 -0.869 0.377
C 2.150 0.692 1.838
H 2.444 0.704 -0.309
Cl -3.493 -1.967 -1.131
H 0.237 0.353 2.791
O -0.097 0.113 -1.019
H -2.763 0.247 -0.832
C 1.087 1.029 2.875
C -2.301 -0.724 -0.674
H 3.004 1.361 1.954
C -1.042 -0.860 -1.511
H -1.966 -1.247 -3.403
H 1.484 0.940 3.884
H -0.308 -0.638 -3.510
H 1.188 1.794 0.229
H -1.628 0.464 -3.095
H 2.511 -0.323 1.996

Structure: CCCC(=O)O[C@H](C)CCl

28
C8H16O3S
C 0.349 -0.100 3.228
H 0.510 0.080 4.288
C -0.467 0.625 -0.780
H 1.956 -1.916 0.489
C 1.353 -1.116 0.918
H -2.673 -1.101 -0.647
H -0.566 -0.670 3.077
C -3.122 -0.784 -1.588
H -4.202 -0.864 -1.484
C 3.072 0.318 -0.249
C -1.201 0.781 -2.086
H 0.303 0.837 2.682
O -0.949 0.798 0.314
H 1.380 1.041 0.858
H -0.798 0.061 -2.798
O 0.819 0.292 -0.977
C 1.640 0.205 0.212
S 1.748 -1.087 2.689
H -3.048 1.322 -1.154
H 3.235 1.270 -0.749
H 0.300 -1.387 0.846
O 2.960 -0.244 2.862
H -2.807 -1.480 -2.367
H -3.182 0.948 -2.863
H -0.938 1.772 -2.465
H 3.725 0.248 0.619
H 3.308 -0.487 -0.944
C -2.707 0.640 -1.932

Structure: CCCC(=O)O[C@H](C)C[S@](C)=O

28
C8H16O3S
O 0.680 -0.038 2.978
O 1.386 0.912 -1.387
H 2.330 -2.737 -0.336
C -0.435 3.624 -1.167
H -0.034 -2.555 3.957
H 0.911 -2.576 1.780
H 1.591 -0.511 0.520
C -0.623 2.690 -2.354
C 0.875 -1.225 0.115
H -1.215 0.650 -2.786
H -0.630 -2.577 0.869
H -1.338 3.663 -0.557
C -0.931 -2.013 3.666
H 0.830 -2.872 -1.269
S -0.487 -0.778 2.439
H 0.279 2.681 -2.965
H -1.339 -1.478 4.519
H -1.683 -2.684 3.253
H -1.437 3.050 -2.984
C -0.940 1.265 -1.926
H -1.784 1.230 -1.237
C 1.554 -2.172 -0.851
O -0.168 -0.487 -0.555
H 0.387 3.291 -0.536
C 0.188 -1.959 1.245
H -0.212 4.636 -1.499
H 2.017 -1.611 -1.659
C 0.234 0.582 -1.275

Structure: CCCC(=O)O[C@H](C)C[S@@](C)=O